Computed electron affinities of radicals (isolated molecules, 298.15 K, from a machine-learned potential, ±0.02 eV)

radical: anion; electron affinity (eV)
[CH2]C(=O)CC(=N)c1ccncc1: [CH2-]C(=O)CC(=N)c1ccncc1; 2.480
CC(=O)[CH]C(=N)c1ccncc1: CC(=O)[CH-]C(=N)c1ccncc1; 2.852
C=C[CH]C(=O)N(C)CCl: C=C[CH-]C(=O)N(C)CCl; 2.046
CCC[C](C=O)Oc1ccccc1: CCC[C-](C=O)Oc1ccccc1; 1.856